Proton affinities, computed (gas phase, 298.15 K, ±0.4 kcal/mol):

N#CCCC1CC1

ion formed: atom, proton affinity (kcal/mol)
[NH+]#CCCC1CC1: N, 192.6

C=CC1NCCC1O

C=CC1[NH2+]CCC1O: N, 229.6

NCN1CCNC1

NCN1CC[NH2+]C1: N, 234.1
NC[NH+]1CCNC1: N, 231.4
[NH3+]CN1CCNC1: N, 228.5

C#Cc1cscc1CN

C#Cc1cscc1C[NH3+]: N, 223.3

CN(O)C1CCCCO1

C[NH+](O)C1CCCCO1: N, 221.7
CN([OH2+])C1CCCCO1: O, 197.6

C=CC(N)=O

C=CC(N)=[OH+]: O, 207.8

N#CC(N)CF

N#CC([NH3+])CF: N, 197.8
[NH+]#CC(N)CF: N, 186.6